Proton affinities, computed (gas phase, 298.15 K, machine-learned potential, ±0.5 kcal/mol)

O=C(CF)c1cccc(C2CC2)c1:

| ion formed | atom | proton affinity (kcal/mol) |
| --- | --- | --- |
| [OH+]=C(CF)c1cccc(C2CC2)c1 | O | 207.0 |

O=C(CF)c1cccc(CO)c1:

| ion formed | atom | proton affinity (kcal/mol) |
| --- | --- | --- |
| OCc1cccc(C(=[OH+])CF)c1 | O | 207.7 |
| O=C(CF)c1cccc(C[OH2+])c1 | O | 188.4 |

O=C(CO)c1cccc(-c2ccccc2)c1:

| ion formed | atom | proton affinity (kcal/mol) |
| --- | --- | --- |
| OCC(=[OH+])c1cccc(-c2ccccc2)c1 | O | 209.1 |

O=C(CO)c1cccc(Br)c1:

| ion formed | atom | proton affinity (kcal/mol) |
| --- | --- | --- |
| OCC(=[OH+])c1cccc(Br)c1 | O | 203.8 |

O=C(CO)c1cccc(C(F)(F)F)c1:

| ion formed | atom | proton affinity (kcal/mol) |
| --- | --- | --- |
| OCC(=[OH+])c1cccc(C(F)(F)F)c1 | O | 201.4 |

O=C(CO)c1cccc(CO)c1:

| ion formed | atom | proton affinity (kcal/mol) |
| --- | --- | --- |
| OCC(=[OH+])c1cccc(CO)c1 | O | 210.6 |
| O=C(CO)c1cccc(C[OH2+])c1 | O | 186.3 |

O=C(CO)c1cccc(Cc2ccccc2)c1:

| ion formed | atom | proton affinity (kcal/mol) |
| --- | --- | --- |
| OCC(=[OH+])c1cccc(Cc2ccccc2)c1 | O | 209.7 |

O=C(CO)c1cccc(Cl)c1:

| ion formed | atom | proton affinity (kcal/mol) |
| --- | --- | --- |
| OCC(=[OH+])c1cccc(Cl)c1 | O | 203.6 |

O=C(CO)c1cccc(F)c1:

| ion formed | atom | proton affinity (kcal/mol) |
| --- | --- | --- |
| OCC(=[OH+])c1cccc(F)c1 | O | 193.4 |

O=C(CO)c1cccc(S)c1:

| ion formed | atom | proton affinity (kcal/mol) |
| --- | --- | --- |
| OCC(=[OH+])c1cccc(S)c1 | O | 196.6 |
| O=C(CO)c1cccc([SH2+])c1 | S | 182.4 |

O=C(CS)c1cccc(-c2ccccc2)c1:

| ion formed | atom | proton affinity (kcal/mol) |
| --- | --- | --- |
| [OH+]=C(CS)c1cccc(-c2ccccc2)c1 | O | 210.6 |